Calculated deprotonation enthalpies (isolated molecules, 298.15 K, ±2 kJ/mol)

CN(C)C1CCCC([N+](=O)[O-])O1

ion formed: atom | deprotonation enthalpy (kJ/mol)
- CN(C)C1CCC[C-]([N+](=O)[O-])O1: C | 1499.8

C=Cc1nc(O)co1

- C=Cc1nc([O-])co1: O | 1453.5

CC(=O)NC#CCc1ccncc1

- CC(=O)[N-]C#CCc1ccncc1: N | 1403.9
- [CH2-]C(=O)NC#CCc1ccncc1: C | 1511.9

Nc1ccc(CC(O)(O)C2CO2)cc1

- Nc1ccc(CC([O-])(O)C2CO2)cc1: O | 1495.4
- [NH-]c1ccc(CC(O)(O)C2CO2)cc1: N | 1513.2